**Computed tautomers (gas phase, 298.15 K, ±2 kJ/mol)**

| tautomer A | tautomer B | ΔH (A to B) (kJ/mol) | ΔG (A to B) (kJ/mol) |
| --- | --- | --- | --- |
| N#CCCN(CNCN)c1ns[nH]c1=O | N#CCCN(CNCN)c1nsnc1O | -27.7 | -22.5 |
| CC(C)=CC(O)=CC(N)=O | C=C(C)CC(O)=CC(N)=O | 11.2 | 10.4 |
| C=C(C)C=C(O)C=C(N)O | C=C(C)CC(O)=CC(N)=O | -98.5 | -102.4 |
| C=C(C)C=C(O)CC(N)=O | C=C(C)CC(O)=CC(N)=O | -31.1 | -34.0 |
| CC(C)=CC(O)=CC(=N)O | C=C(C)CC(O)=CC(N)=O | -61.0 | -63.1 |
| COC(O)=CSCC(F)(F)F | COC(=O)CSCC(F)(F)F | -86.2 | -85.9 |
| O=CC(O)OC(=O)Cc1ccc(Cl)cc1 | O=C(CO)OC(=O)Cc1ccc(Cl)cc1 | -34.7 | -35.6 |
| OC=C(O)OC(O)=Cc1ccc(Cl)cc1 | O=C(CO)OC(=O)Cc1ccc(Cl)cc1 | -165.3 | -167.6 |
| O=C(Cc1ccc(Cl)cc1)OC(O)=CO | O=C(CO)OC(=O)Cc1ccc(Cl)cc1 | -67.5 | -70.3 |
| O=CC(O)OC(O)=Cc1ccc(Cl)cc1 | O=C(CO)OC(=O)Cc1ccc(Cl)cc1 | -118.2 | -120.3 |